## Computed bond lengths and angles (gas phase, atoms numbered as in the SMILES, hydrogens last)

### CO[C@H]1CCOC[C@](O)(SC)C1

bond	length (Å)
C1-O2	1.416
O2-C3	1.437
C3-C4	1.519
C4-C5	1.518
C5-O6	1.420
O6-C7	1.410
C7-C8	1.537
C8-O9	1.413
C8-S10	1.836
S10-C11	1.797
C8-C12	1.536
C12-C3	1.535

angle	value (degrees)
C1-O2-C3	113.4
O2-C3-C4	107.4
O2-C3-C12	111.4
C4-C3-C12	115.5
C3-C4-C5	115.6
C4-C5-O6	109.6
C5-O6-C7	115.2
O6-C7-C8	115.1
C7-C8-O9	110.1
C7-C8-S10	103.2
C7-C8-C12	112.8
O9-C8-S10	108.3
O9-C8-C12	112.2
S10-C8-C12	109.8

### CO[C@H]1CCOC[C@@](O)(SC)C1

bond	length (Å)
C1-O2	1.411
O2-C3	1.420
C3-C4	1.522
C4-C5	1.522
C5-O6	1.424
O6-C7	1.419
C7-C8	1.528
C8-O9	1.415
C8-S10	1.818
S10-C11	1.801
C8-C12	1.527
C12-C3	1.528

angle	value (degrees)
C1-O2-C3	113.7
O2-C3-C4	106.2
O2-C3-C12	110.1
C4-C3-C12	112.1
C3-C4-C5	113.7
C4-C5-O6	114.9
C5-O6-C7	115.4
O6-C7-C8	109.3
C7-C8-O9	108.4
C7-C8-S10	109.9
C7-C8-C12	113.7
O9-C8-S10	109.3
O9-C8-C12	110.2
S10-C8-C12	105.3

### CO[C@H]1CCOC[C@@H]2CCNC[C@]21[C@@H](C)CCCCc1cnn[nH]1

bond	length (Å)
C1-O2	1.413
O2-C3	1.424
C3-C4	1.530
C4-C5	1.542
C5-O6	1.428
O6-C7	1.420
C7-C8	1.519
C8-C9	1.529
C9-C10	1.519
C10-N11	1.454
N11-C12	1.459
C12-C13	1.539
C13-C14	1.564
C14-C15	1.530
C14-C16	1.535
C16-C17	1.522
C17-C18	1.528
C18-C19	1.539
C19-C20	1.496
C20:C21	1.376
C21:N22	1.360
N22:N23	1.305
N23:N24	1.341
C13-C3	1.555
N24:C20	1.349
C13-C8	1.556

angle	value (degrees)
C1-O2-C3	112.2
O2-C3-C4	110.0
O2-C3-C13	108.6
C4-C3-C13	114.5
C3-C4-C5	112.8
C4-C5-O6	114.1
C5-O6-C7	114.6
O6-C7-C8	114.0
C7-C8-C9	109.7
C7-C8-C13	117.2
C9-C8-C13	112.6
C8-C9-C10	110.1
C9-C10-N11	109.0
C10-N11-C12	111.9

### CO[C@H]1CCS1

bond	length (Å)
C1-O2	1.413
O2-C3	1.392
C3-C4	1.527
C4-C5	1.535
C5-S6	1.836
S6-C3	1.852

angle	value (degrees)
C1-O2-C3	112.2
O2-C3-C4	109.9
O2-C3-S6	114.6
C4-C3-S6	91.1
C3-C4-C5	96.7
C4-C5-S6	91.4
C5-S6-C3	76.7

### CO[C@H]1CCS[C@H](O)C1

bond	length (Å)
C1-O2	1.410
O2-C3	1.418
C3-C4	1.517
C4-C5	1.520
C5-S6	1.810
S6-C7	1.811
C7-O8	1.416
C7-C9	1.518
C9-C3	1.525

angle	value (degrees)
C1-O2-C3	113.5
O2-C3-C4	106.6
O2-C3-C9	110.6
C4-C3-C9	112.2
C3-C4-C5	112.0
C4-C5-S6	112.3
C5-S6-C7	98.1
S6-C7-O8	112.5
S6-C7-C9	112.7
O8-C7-C9	107.2
C7-C9-C3	113.5

### CO[C@H]1CCS[C@H](OCCS[C@@H]2CCSc3[nH]cnc3C2)S1

bond	length (Å)
C1-O2	1.415
O2-C3	1.398
C3-C4	1.509
C4-C5	1.521
C5-S6	1.807
S6-C7	1.795
C7-O8	1.404
O8-C9	1.414
C9-C10	1.516
C10-S11	1.807
S11-C12	1.817
C12-C13	1.530
C13-C14	1.528
C14-S15	1.816
S15-C16	1.737
C16:N17	1.379
N17:C18	1.357
C18:N19	1.315
N19:C20	1.377
C20-C21	1.489
C7-S22	1.822
S22-C3	1.844
C21-C12	1.535
C20:C16	1.371

angle	value (degrees)
C1-O2-C3	113.4
O2-C3-C4	108.3
O2-C3-S22	107.6
C4-C3-S22	113.0
C3-C4-C5	112.5
C4-C5-S6	114.2
C5-S6-C7	99.1
S6-C7-O8	108.4
S6-C7-S22	113.5
O8-C7-S22	114.2
C7-O8-C9	114.3
O8-C9-C10	109.0
C9-C10-S11	115.4
C10-S11-C12	102.1